# Geometry of C[C@@H]1CC[C@@H](S(=O)(=O)[C@]2(B(O)O)CCO[C@@H](B(O)O)CC2)CC1, C13H26B2O7S, calculated (isolated molecules, Å, at the energy minimum)

49
C13H26B2O7S
H 3.4906 0.7675 2.9569
H -3.9399 -1.0703 -3.4948
S 0.7328 0.8696 -0.9181
C -0.3668 0.0323 1.4333
C 2.0166 0.9920 1.3972
H -4.5652 0.3470 -4.3400
H 2.8033 -0.7977 -0.9717
C -0.0471 -0.1285 -3.3186
H 2.5404 -0.6626 2.6992
H -3.4219 1.4175 -2.4428
O 3.1660 -0.2441 5.6110
H 0.8448 -0.7231 -3.5019
C -0.2738 -0.2577 2.9273
H 1.6119 -3.2198 0.9696
C -1.8827 0.1860 -1.5770
C -2.4120 1.0852 -2.6875
C -1.2390 -0.6221 -4.1286
H -2.4638 -0.7382 -1.5374
O 0.1325 2.1640 -0.7482
O 0.1984 0.8703 3.6462
H -0.8713 0.9959 1.3347
C -0.4082 -0.1876 -1.8257
H -1.2836 -0.4502 3.2921
H 0.0375 0.0746 5.6944
H 3.2088 -0.6859 6.4621
C 0.9753 0.0845 0.6911
O 0.8553 -0.2524 6.0840
H 1.5865 1.9862 1.5351
H -0.2059 -1.1965 -1.4550
C 1.6127 0.8727 3.9212
H 0.1946 0.8965 -3.6064
C 2.4767 0.4270 2.7440
O 2.6312 -1.5851 -0.4325
H 2.8775 1.0991 0.7379
H -1.7909 1.9806 -2.7282
B 1.6250 -1.3634 0.4435
H -2.2816 1.1150 -4.8256
O 1.1409 -2.4077 1.1749
H -3.7075 -0.9117 -5.2335
H 1.8315 1.9312 4.0973
H -2.0009 0.6770 -0.6151
C -3.7341 -0.3565 -4.2952
C -2.4155 0.3624 -4.0448
B 1.8909 0.0819 5.2703
H -1.0052 -0.7331 0.9867
H 0.3273 -1.1454 3.1319
H -0.9535 -0.7771 -5.1692
O 2.0120 0.7998 -1.5993
H -1.5508 -1.5992 -3.7448

Rotational constants (GHz): 0.546, 0.121, 0.115